**Conformers of C[C@@H](C[N+](=O)[O-])[C@@H](F)S(=O)(=O)[C@@H]1CCc2snnc21 (calculated, gas phase, atoms numbered as in the SMILES, hydrogens last, ±0.1 kcal/mol)**

conformer	shape	relative energy (kcal/mol)
1	C1-C2-C3-N4 50°; C2-C3-N4-O5 55°; C1-C2-C7-F8 55°; C2-C7-S9-O10 80°; C7-S9-C12-C13 -69°	0.00
2	C1-C2-C3-N4 -63°; C2-C3-N4-O5 127°; C1-C2-C7-F8 38°; C2-C7-S9-O10 160°; C7-S9-C12-C13 171°	0.22
3	C1-C2-C3-N4 -60°; C2-C3-N4-O5 135°; C1-C2-C7-F8 -42°; C2-C7-S9-O10 -56°; C7-S9-C12-C13 164°	0.27
4	C1-C2-C3-N4 -167°; C2-C3-N4-O5 -88°; C1-C2-C7-F8 -48°; C2-C7-S9-O10 61°; C7-S9-C12-C13 -75°	0.83
5	C1-C2-C3-N4 -64°; C2-C3-N4-O5 -59°; C1-C2-C7-F8 180°; C2-C7-S9-O10 -32°; C7-S9-C12-C13 169°	1.00